Geometry and vibrations of C#CC/C(=C/C=C)C(=O)C(C)(C)C, C12H16O (computed, gas phase, Å, at the energy minimum)

Frequencies (harmonic, cm-1): 26, 43, 58, 95, 106, 128, 184, 208, 216, 233, 247, 271, 288, 296, 326, 334, 358, 370, 393, 412, 516, 579, 607, 647, 659, 677, 732, 764, 840, 889, 929, 939, 955, 959, 967, 969, 980, 1017, 1027, 1047, 1063, 1146, 1215, 1238, 1244, 1274, 1286, 1318, 1329, 1385, 1395, 1403, 1431, 1461, 1470, 1486, 1489, 1494, 1509, 1510, 1525, 1648, 1704, 1739, 2180, 3022, 3030, 3033, 3036, 3057, 3102, 3106, 3108, 3119, 3128, 3136, 3148, 3154, 3162, 3246, 3463
Zero-point energy: 153.4 kcal/mol
Entropy at 298.15 K (vibrations below 60 cm^-1 counted as 60): 511.7 J/(mol K)
Rotational constants (GHz): 0.945, 0.601, 0.451

29
C#CC/C(=C/C=C)C(=O)C(C)(C)C
C -0.7145 3.5325 -2.6359
C -0.6420 2.3558 -2.3879
C -0.5546 0.9335 -2.0778
C 0.3117 0.6054 -0.8845
C 1.0059 1.5077 -0.1809
C 1.8720 1.1804 0.9392
C 2.5197 2.1058 1.6572
C 0.3903 -0.8699 -0.5964
O 1.1312 -1.5644 -1.2600
C -0.5328 -1.5009 0.4555
C 0.2980 -2.4377 1.3319
C -1.5641 -2.3252 -0.3269
C -1.2481 -0.4648 1.3160
H -0.7842 4.5662 -2.8668
H -0.1599 0.3932 -2.9422
H -1.5638 0.5441 -1.9135
H 0.9333 2.5524 -0.4622
H 2.0025 0.1325 1.1872
H 2.4212 3.1580 1.4258
H 3.1618 1.8322 2.4808
H 1.0149 -1.8804 1.9359
H 0.8433 -3.1521 0.7191
H -0.3599 -2.9822 2.0098
H -1.0660 -3.0715 -0.9430
H -2.2307 -2.8312 0.3719
H -2.1743 -1.6924 -0.9733
H -1.8611 0.2068 0.7142
H -1.9043 -0.9759 2.0214
H -0.5454 0.1423 1.8853